## Tautomers, calculated (isolated molecules, 298.15 K, machine-learned potential, ±2 kJ/mol)

tautomer A	tautomer B	ΔH (A to B) (kJ/mol)	ΔG (A to B) (kJ/mol)
CSCOC(S)=CC#N	CSCOC(=S)CC#N	-31.5	-30.8
CSCOC(S)=CCC(C)=O	CSCOC(=S)CCC(C)=O	-63.8	-58.7
CSCOC(S)=CC=C(C)O	CSCOC(=S)CCC(C)=O	-86.4	-85.1
C=C(O)CCC(=S)OCSC	CSCOC(=S)CCC(C)=O	-53.0	-55.5
C=C(O)CC=C(S)OCSC	CSCOC(=S)CCC(C)=O	-113.9	-112.8